**Effects of one substituent, calculated (gas phase, 298.15 K, ±2 kJ/mol)**

Bond dissociation enthalpy

substituent	molecule	product	bond dissociation enthalpy (kJ/mol)
isopropyl	CC(C)CC(CO)c1ccc(N)cc1	CC(C)[CH]C(CO)c1ccc(N)cc1 + [H]	411.0
chloromethyl	Nc1ccc(C(CO)CCCl)cc1	Nc1ccc(C([CH]CCl)CO)cc1 + [H]	412.1
ethyl	CCCC(CO)c1ccc(N)cc1	CC[CH]C(CO)c1ccc(N)cc1 + [H]	413.8
allyl	C=CCCC(CO)c1ccc(N)cc1	C=CC[CH]C(CO)c1ccc(N)cc1 + [H]	414.9
cyanomethyl	N#CCCC(CO)c1ccc(N)cc1	N#CC[CH]C(CO)c1ccc(N)cc1 + [H]	420.7

Hydrolysis of the C(=O)-O bond with O

substituent	molecule	product	reaction enthalpy (kJ/mol)
carboxy	CC(CC(=O)O)OC(=O)CS	CC(O)CC(=O)O + O=C(O)CS	9.0
cyanomethyl	CC(CCC#N)OC(=O)CS	CC(O)CCC#N + O=C(O)CS	16.7
4-fluorophenyl	CC(Cc1ccc(F)cc1)OC(=O)CS	CC(O)Cc1ccc(F)cc1 + O=C(O)CS	18.4
H	CC(C)OC(=O)CS	CC(C)O + O=C(O)CS	21.2
ethyl	CCCC(C)OC(=O)CS	CCCC(C)O + O=C(O)CS	22.1

Proton affinity

substituent	molecule	product	proton affinity (kJ/mol)
acetyl	3-acetylpyridine (CC(=O)c1cccnc1)	CC(=O)c1ccc[nH+]c1	918.1
mercapto	3-mercaptopyridine (Sc1cccnc1)	Sc1ccc[nH+]c1	924.9
isopropyl	3-isopropylpyridine (CC(C)c1cccnc1)	CC(C)c1ccc[nH+]c1	950.1
cyclopropyl	3-cyclopropylpyridine (c1cncc(C2CC2)c1)	c1c[nH+]cc(C2CC2)c1	951.5
dimethylamino	3-dimethylaminopyridine (CN(C)c1cccnc1)	CN(C)c1ccc[nH+]c1	975.6